**Calculated electron affinities of radicals (gas phase, 298.15 K, ±0.5 kcal/mol)**

| radical | anion | electron affinity (kcal/mol) |
| --- | --- | --- |
| O=C([CH]O)c1cccc(CO)c1 | O=C([CH-]O)c1cccc(CO)c1 | 43.3 |
| [O]CC(=O)c1cccc(CO)c1 | O=C(C[O-])c1cccc(CO)c1 | 60.0 |
| [O]Cc1cccc(C(=O)CO)c1 | O=C(CO)c1cccc(C[O-])c1 | 59.8 |
| O=C([CH]O)c1cccc(Cc2ccccc2)c1 | O=C([CH-]O)c1cccc(Cc2ccccc2)c1 | 41.5 |
| [O]CC(=O)c1cccc(Cc2ccccc2)c1 | O=C(C[O-])c1cccc(Cc2ccccc2)c1 | 60.2 |
| O=C([CH]O)c1cccc(Cl)c1 | O=C([CH-]O)c1cccc(Cl)c1 | 45.3 |
| [O]CC(=O)c1cccc(Cl)c1 | O=C(C[O-])c1cccc(Cl)c1 | 61.8 |
| O=C([CH]O)c1cccc(F)c1 | O=C([CH-]O)c1cccc(F)c1 | 44.4 |
| [O]CC(=O)c1cccc(F)c1 | O=C(C[O-])c1cccc(F)c1 | 60.8 |
| O=C([CH]O)c1cccc(S)c1 | O=C([CH-]O)c1cccc(S)c1 | 43.9 |
| [O]CC(=O)c1cccc(S)c1 | O=C(C[O-])c1cccc(S)c1 | 61.0 |
| O=C(CO)c1cccc([S])c1 | O=C(CO)c1cccc([S-])c1 | 65.5 |
| O=C([CH]O)c1ccccc1 | O=C([CH-]O)c1ccccc1 | 40.2 |
| [O]CC(=O)c1ccccc1 | O=C(C[O-])c1ccccc1 | 57.3 |
| O=C([CH]S)c1cccc(-c2ccccc2)c1 | O=C([CH-]S)c1cccc(-c2ccccc2)c1 | 47.5 |
| O=C(C[S])c1cccc(-c2ccccc2)c1 | O=C(C[S-])c1cccc(-c2ccccc2)c1 | 62.1 |
| O=C([CH]S)c1cccc(Br)c1 | O=C([CH-]S)c1cccc(Br)c1 | 50.7 |
| O=C(C[S])c1cccc(Br)c1 | O=C(C[S-])c1cccc(Br)c1 | 63.8 |